Calculated bond lengths and angles (isolated molecules, atoms numbered as in the SMILES, hydrogens last):

**O=P(O)(O)Oc1cccc(CC(F)(F)F)c1**

| bond | length (Å) |
| --- | --- |
| O1=P2 | 1.456 |
| P2-O3 | 1.576 |
| P2-O4 | 1.573 |
| P2-O5 | 1.579 |
| O5-C6 | 1.390 |
| C6:C7 | 1.386 |
| C7:C8 | 1.388 |
| C8:C9 | 1.390 |
| C9:C10 | 1.392 |
| C10-C11 | 1.504 |
| C11-C12 | 1.509 |
| C12-F13 | 1.338 |
| C12-F14 | 1.339 |
| C12-F15 | 1.337 |
| C10:C16 | 1.394 |
| C16:C6 | 1.387 |

| angle | value (degrees) |
| --- | --- |
| O1-P2-O3 | 115.1 |
| O1-P2-O4 | 115.2 |
| O1-P2-O5 | 117.9 |
| O3-P2-O4 | 104.6 |
| O3-P2-O5 | 102.0 |
| O4-P2-O5 | 99.9 |
| P2-O5-C6 | 122.4 |
| O5-C6-C7 | 116.5 |
| O5-C6-C16 | 121.8 |
| C7-C6-C16 | 121.7 |
| C6-C7-C8 | 118.8 |
| C7-C8-C9 | 120.4 |
| C8-C9-C10 | 120.2 |
| C9-C10-C11 | 120.5 |

**O=S(=O)([C@@H]1CCN[C@@H]2CCC[C@H]12)[C@@H]1NC[C@@H]2CCCC[C@H]21**

| bond | length (Å) |
| --- | --- |
| O1=S2 | 1.441 |
| S2=O3 | 1.437 |
| S2-C4 | 1.791 |
| C4-C5 | 1.525 |
| C5-C6 | 1.522 |
| C6-N7 | 1.454 |
| N7-C8 | 1.458 |
| C8-C9 | 1.521 |
| C9-C10 | 1.540 |
| C10-C11 | 1.546 |
| C11-C12 | 1.538 |
| S2-C13 | 1.793 |
| C13-N14 | 1.470 |
| N14-C15 | 1.482 |
| C15-C16 | 1.515 |
| C16-C17 | 1.515 |
| C17-C18 | 1.531 |
| C18-C19 | 1.530 |
| C19-C20 | 1.531 |
| C20-C21 | 1.516 |
| C12-C4 | 1.530 |
| C21-C13 | 1.528 |
| C12-C8 | 1.532 |
| C21-C16 | 1.526 |

| angle | value (degrees) |
| --- | --- |
| O1-S2-O3 | 119.7 |
| O1-S2-C4 | 107.6 |
| O1-S2-C13 | 107.4 |
| O3-S2-C4 | 109.5 |
| O3-S2-C13 | 107.9 |
| C4-S2-C13 | 103.7 |
| S2-C4-C5 | 112.2 |
| S2-C4-C12 | 110.0 |
| C5-C4-C12 | 112.7 |
| C4-C5-C6 | 108.9 |
| C5-C6-N7 | 109.0 |
| C6-N7-C8 | 112.3 |
| N7-C8-C9 | 109.7 |
| N7-C8-C12 | 109.1 |

**O=S(=O)([C@@H]1CCN[C@@H]2CCC[C@H]12)[C@H]1NC[C@@H]2CCCC[C@@H]21**

| bond | length (Å) |
| --- | --- |
| O1=S2 | 1.443 |
| S2=O3 | 1.442 |
| S2-C4 | 1.794 |
| C4-C5 | 1.526 |
| C5-C6 | 1.522 |
| C6-N7 | 1.456 |
| N7-C8 | 1.459 |
| C8-C9 | 1.522 |
| C9-C10 | 1.544 |
| C10-C11 | 1.545 |
| C11-C12 | 1.534 |
| S2-C13 | 1.834 |
| C13-N14 | 1.438 |
| N14-C15 | 1.468 |
| C15-C16 | 1.532 |
| C16-C17 | 1.525 |
| C17-C18 | 1.527 |
| C18-C19 | 1.546 |
| C19-C20 | 1.524 |
| C20-C21 | 1.526 |
| C12-C4 | 1.526 |
| C21-C13 | 1.532 |
| C12-C8 | 1.534 |
| C21-C16 | 1.559 |

| angle | value (degrees) |
| --- | --- |
| O1-S2-O3 | 119.0 |
| O1-S2-C4 | 107.5 |
| O1-S2-C13 | 106.0 |
| O3-S2-C4 | 106.8 |
| O3-S2-C13 | 108.9 |
| C4-S2-C13 | 108.2 |
| S2-C4-C5 | 112.7 |
| S2-C4-C12 | 114.5 |
| C5-C4-C12 | 113.3 |
| C4-C5-C6 | 108.8 |
| C5-C6-N7 | 109.2 |
| C6-N7-C8 | 112.1 |
| N7-C8-C9 | 110.0 |
| N7-C8-C12 | 108.7 |

**O=S(=O)([C@@H]1CCN[C@@H]2CCC[C@H]12)[C@H]1NC[C@H]2CCCC[C@@H]21**

| bond | length (Å) |
| --- | --- |
| O1=S2 | 1.439 |
| S2=O3 | 1.441 |
| S2-C4 | 1.788 |
| C4-C5 | 1.525 |
| C5-C6 | 1.522 |
| C6-N7 | 1.455 |
| N7-C8 | 1.459 |
| C8-C9 | 1.521 |
| C9-C10 | 1.540 |
| C10-C11 | 1.546 |
| C11-C12 | 1.538 |
| S2-C13 | 1.807 |
| C13-N14 | 1.468 |
| N14-C15 | 1.480 |
| C15-C16 | 1.514 |
| C16-C17 | 1.516 |
| C17-C18 | 1.531 |
| C18-C19 | 1.530 |
| C19-C20 | 1.531 |
| C20-C21 | 1.515 |
| C12-C4 | 1.530 |
| C21-C13 | 1.529 |
| C12-C8 | 1.532 |
| C21-C16 | 1.526 |

| angle | value (degrees) |
| --- | --- |
| O1-S2-O3 | 119.6 |
| O1-S2-C4 | 107.2 |
| O1-S2-C13 | 107.9 |
| O3-S2-C4 | 109.5 |
| O3-S2-C13 | 107.4 |
| C4-S2-C13 | 104.2 |
| S2-C4-C5 | 112.5 |
| S2-C4-C12 | 110.3 |
| C5-C4-C12 | 112.9 |
| C4-C5-C6 | 108.8 |
| C5-C6-N7 | 109.1 |
| C6-N7-C8 | 112.4 |
| N7-C8-C9 | 109.7 |
| N7-C8-C12 | 109.1 |

**O=[N+]([O-])c1cc(F)c(NO)cc1CNc1ccns1**

| bond | length (Å) |
| --- | --- |
| O1=N2 | 1.228 |
| N2-O3 | 1.220 |
| N2-C4 | 1.462 |
| C4:C5 | 1.393 |
| C5:C6 | 1.370 |
| C6-F7 | 1.343 |
| C6:C8 | 1.395 |
| C8-N9 | 1.392 |
| N9-O10 | 1.412 |
| C8:C11 | 1.391 |
| C11:C12 | 1.395 |
| C12-C13 | 1.516 |
| C13-N14 | 1.452 |
| N14-C15 | 1.373 |
| C15:C16 | 1.377 |
| C16:C17 | 1.412 |
| C17:N18 | 1.318 |
| N18:S19 | 1.656 |
| C12:C4 | 1.399 |
| S19:C15 | 1.725 |

| angle | value (degrees) |
| --- | --- |
| O1-N2-O3 | 123.9 |
| O1-N2-C4 | 118.3 |
| O3-N2-C4 | 117.8 |
| N2-C4-C5 | 115.6 |
| N2-C4-C12 | 122.3 |
| C5-C4-C12 | 122.1 |
| C4-C5-C6 | 118.4 |
| C5-C6-F7 | 120.1 |
| C5-C6-C8 | 122.2 |
| F7-C6-C8 | 117.8 |
| C6-C8-N9 | 118.7 |
| C6-C8-C11 | 117.9 |
| N9-C8-C11 | 123.3 |
| C8-N9-O10 | 112.5 |

**CC(C)[C@@H]1CC(F)(F)S[C@@H](/N=C\[C@@H]2CCCNC[C@H]3CC[C@H]32)O1**

| bond | length (Å) |
| --- | --- |
| C1-C2 | 1.524 |
| C2-C3 | 1.524 |
| C2-C4 | 1.524 |
| C4-C5 | 1.524 |
| C5-C6 | 1.506 |
| C6-F7 | 1.359 |
| C6-F8 | 1.360 |
| C6-S9 | 1.806 |
| S9-C10 | 1.850 |
| C10-N11 | 1.444 |
| N11=C12 | 1.272 |
| C12-C13 | 1.508 |
| C13-C14 | 1.540 |
| C14-C15 | 1.528 |
| C15-C16 | 1.541 |
| C16-N17 | 1.458 |
| N17-C18 | 1.454 |
| C18-C19 | 1.510 |
| C19-C20 | 1.541 |
| C20-C21 | 1.540 |
| C21-C22 | 1.554 |
| C10-O23 | 1.388 |
| O23-C4 | 1.431 |
| C22-C13 | 1.533 |
| C22-C19 | 1.565 |

| angle | value (degrees) |
| --- | --- |
| C1-C2-C3 | 111.2 |
| C1-C2-C4 | 112.9 |
| C3-C2-C4 | 111.1 |
| C2-C4-C5 | 114.0 |
| C2-C4-O23 | 106.4 |
| C5-C4-O23 | 109.6 |
| C4-C5-C6 | 112.0 |
| C5-C6-F7 | 110.2 |
| C5-C6-F8 | 109.7 |
| C5-C6-S9 | 113.6 |
| F7-C6-F8 | 105.9 |
| F7-C6-S9 | 106.0 |
| F8-C6-S9 | 111.1 |
| C6-S9-C10 | 97.5 |